**Heats of reaction, calculated (isolated molecules, 298.15 K, from a machine-learned potential, ±3 kJ/mol)**

reaction: reaction enthalpy (kJ/mol)
CN(C)COCOCN(C)C + chlorine, ClCl ⇌ CN(C)COCOC(Cl)N(C)C + hydrogen chloride, Cl: -146
COC(=O)COCOCCC(=O)O + methane, C ⇌ acetic acid, CC(=O)O + CCOCOCC(=O)OC: 7
COC(=O)COCOCCc1ccccc1 + methane, C ⇌ CCOCOCCc1ccccc1 + methyl formate, COC=O: 33
COC(=O)COCOCSC + methane, C ⇌ methyl acetate, COC(C)=O + COCOCSC: 3
COCCOCOCC(=O)O + methylamine, CN ⇌ CNC(=O)COCOCCOC + water, O: -36
COCCOCOCC(C)=O + methane, C ⇌ acetone, CC(C)=O + COCCOCOC: 19
COCCOCOCC(F)F + methane, C ⇌ CCOCOCCOC + FCF: 31
COCCOCOCCl + chlorine, ClCl ⇌ COCCOC(Cl)OCCl + hydrogen chloride, Cl: -132